## Reaction thermochemistry (computed, gas phase, 298.15 K, ±0.4 to 1 kcal/mol)

{"reaction": "acetylene (C#C) + CCS(C)=O ⇌ C#CCS(C)=O + methane (C)", "type": "reverse of the exchange of groups with methane", "reaction_enthalpy_kcal_per_mol": -5.5, "delta_g_kcal_per_mol": -5.5, "log10_k": 4.0}
{"reaction": "C#CCS(=O)CCl + hydrogen chloride (Cl) ⇌ C#CCS(C)=O + chlorine (ClCl)", "type": "reverse of the chlorination of a saturated carbon", "reaction_enthalpy_kcal_per_mol": 24.4, "delta_g_kcal_per_mol": 23.8, "log10_k": -17.4}
{"reaction": "C=CCS(C)=O ⇌ C#CCS(C)=O + hydrogen ([H][H])", "type": "reverse of the hydrogenation of the C#C bond to C=C", "reaction_enthalpy_kcal_per_mol": 41.3, "delta_g_kcal_per_mol": 32.5, "log10_k": -23.8}
{"reaction": "C#CC(Cl)S(C)=O + hydrogen chloride (Cl) ⇌ C#CCS(C)=O + chlorine (ClCl)", "type": "reverse of the chlorination of a saturated carbon", "reaction_enthalpy_kcal_per_mol": 23.7, "delta_g_kcal_per_mol": 23.2, "log10_k": -17.0}
{"reaction": "C#CC[Si](C)(C)CCl + hydrogen chloride (Cl) ⇌ C#CC[Si](C)(C)C + chlorine (ClCl)", "type": "reverse of the chlorination of a saturated carbon", "reaction_enthalpy_kcal_per_mol": 25.6, "delta_g_kcal_per_mol": 24.9, "log10_k": -18.3}
{"reaction": "C=CC[Si](C)(C)C ⇌ C#CC[Si](C)(C)C + hydrogen ([H][H])", "type": "reverse of the hydrogenation of the C#C bond to C=C", "reaction_enthalpy_kcal_per_mol": 38.5, "delta_g_kcal_per_mol": 29.7, "log10_k": -21.8}
{"reaction": "acetylene (C#C) + CC[Si](C)(C)C ⇌ C#CC[Si](C)(C)C + methane (C)", "type": "reverse of the exchange of groups with methane", "reaction_enthalpy_kcal_per_mol": -10.6, "delta_g_kcal_per_mol": -10.5, "log10_k": 7.7}
{"reaction": "propyne (C#CC) + C[Si](C)(C)C ⇌ C#CC[Si](C)(C)C + methane (C)", "type": "reverse of the exchange of groups with methane", "reaction_enthalpy_kcal_per_mol": -2.5, "delta_g_kcal_per_mol": -2.8, "log10_k": 2.0}
{"reaction": "propyne (C#CC) + Cc1ccc(C#N)cc1 ⇌ C#CCc1ccc(C#N)cc1 + methane (C)", "type": "reverse of the exchange of groups with methane", "reaction_enthalpy_kcal_per_mol": 0.1, "delta_g_kcal_per_mol": 1.8, "log10_k": -1.3}
{"reaction": "C#CCc1ccc(C#N)c(Cl)c1 + hydrogen chloride (Cl) ⇌ C#CCc1ccc(C#N)cc1 + chlorine (ClCl)", "type": "reverse of the chlorination of the aromatic ring", "reaction_enthalpy_kcal_per_mol": 27.2, "delta_g_kcal_per_mol": 26.6, "log10_k": -19.5}
{"reaction": "C#CCc1ccc(C(N)=O)cc1 ⇌ C#CCc1ccc(C#N)cc1 + water (O)", "type": "reverse of the addition of water to the C≡N bond", "reaction_enthalpy_kcal_per_mol": 17.5, "delta_g_kcal_per_mol": 6.1, "log10_k": -4.5}
{"reaction": "C#CCc1ccc(C#N)cc1Cl + hydrogen chloride (Cl) ⇌ C#CCc1ccc(C#N)cc1 + chlorine (ClCl)", "type": "reverse of the chlorination of the aromatic ring", "reaction_enthalpy_kcal_per_mol": 29.6, "delta_g_kcal_per_mol": 28.8, "log10_k": -21.1}
{"reaction": "C#CCc1ccc(C(F)(F)F)c([N+](=O)[O-])c1 + water (O) ⇌ C#CCc1ccc(C(F)(F)F)cc1 + nitric acid (O[N+](=O)[O-])", "type": "reverse of the nitration of the aromatic ring with nitric acid", "reaction_enthalpy_kcal_per_mol": 21.9, "delta_g_kcal_per_mol": 20.1, "log10_k": -14.7}
{"reaction": "propyne (C#CC) + Cc1ccc(C(F)(F)F)cc1 ⇌ C#CCc1ccc(C(F)(F)F)cc1 + methane (C)", "type": "reverse of the exchange of groups with methane", "reaction_enthalpy_kcal_per_mol": -0.1, "delta_g_kcal_per_mol": 1.8, "log10_k": -1.3}
{"reaction": "C#CCc1ccc(C)cc1 + fluoroform (FC(F)F) ⇌ C#CCc1ccc(C(F)(F)F)cc1 + methane (C)", "type": "reverse of the exchange of groups with methane", "reaction_enthalpy_kcal_per_mol": -5.5, "delta_g_kcal_per_mol": -3.0, "log10_k": 2.2}
{"reaction": "C=CCc1ccc(C(F)(F)F)cc1 ⇌ C#CCc1ccc(C(F)(F)F)cc1 + hydrogen ([H][H])", "type": "reverse of the hydrogenation of the C#C bond to C=C", "reaction_enthalpy_kcal_per_mol": 41.7, "delta_g_kcal_per_mol": 32.7, "log10_k": -24.0}
{"reaction": "acetylene (C#C) + 2-ethylthiophene (CCc1cccs1) ⇌ 2-propargylthiophene (C#CCc1cccs1) + methane (C)", "type": "reverse of the exchange of groups with methane", "reaction_enthalpy_kcal_per_mol": -5.0, "delta_g_kcal_per_mol": -4.9, "log10_k": 3.6}
{"reaction": "C#CCc1sccc1Cl + hydrogen chloride (Cl) ⇌ 2-propargylthiophene (C#CCc1cccs1) + chlorine (ClCl)", "type": "reverse of the chlorination of the aromatic ring", "reaction_enthalpy_kcal_per_mol": 28.1, "delta_g_kcal_per_mol": 27.6, "log10_k": -20.2}
{"reaction": "2-allylthiophene (C=CCc1cccs1) ⇌ 2-propargylthiophene (C#CCc1cccs1) + hydrogen ([H][H])", "type": "reverse of the hydrogenation of the C#C bond to C=C", "reaction_enthalpy_kcal_per_mol": 41.8, "delta_g_kcal_per_mol": 33.0, "log10_k": -24.2}
{"reaction": "C#CCc1cc([N+](=O)[O-])cs1 + water (O) ⇌ 2-propargylthiophene (C#CCc1cccs1) + nitric acid (O[N+](=O)[O-])", "type": "reverse of the nitration of the aromatic ring with nitric acid", "reaction_enthalpy_kcal_per_mol": 29.2, "delta_g_kcal_per_mol": 27.8, "log10_k": -20.4}
{"reaction": "ClC1(C#CCC2CC2)CCC1 + hydrogen chloride (Cl) ⇌ C(#CC1CCC1)CC1CC1 + chlorine (ClCl)", "type": "reverse of the chlorination of a saturated carbon", "reaction_enthalpy_kcal_per_mol": 30.1, "delta_g_kcal_per_mol": 29.2, "log10_k": -21.4}
{"reaction": "ClC1CC(C#CCC2CC2)C1 + hydrogen chloride (Cl) ⇌ C(#CC1CCC1)CC1CC1 + chlorine (ClCl)", "type": "reverse of the chlorination of a saturated carbon", "reaction_enthalpy_kcal_per_mol": 31.7, "delta_g_kcal_per_mol": 30.9, "log10_k": -22.7}
{"reaction": "CCC(C)C#CCC1CC1 ⇌ C(#CC1CCC1)CC1CC1 + hydrogen ([H][H])", "type": "reverse of the opening of the four-membered ring with hydrogen", "reaction_enthalpy_kcal_per_mol": 35.8, "delta_g_kcal_per_mol": 28.2, "log10_k": -20.7}
{"reaction": "C(=CC1CCC1)CC1CC1 ⇌ C(#CC1CCC1)CC1CC1 + hydrogen ([H][H])", "type": "reverse of the hydrogenation of the C#C bond to C=C", "reaction_enthalpy_kcal_per_mol": 36.7, "delta_g_kcal_per_mol": 27.9, "log10_k": -20.4}
{"reaction": "O=[N+]([O-])c1ccc(CC#CCCc2ccccc2)cc1 + water (O) ⇌ C(#CCc1ccccc1)CCc1ccccc1 + nitric acid (O[N+](=O)[O-])", "type": "reverse of the nitration of the aromatic ring with nitric acid", "reaction_enthalpy_kcal_per_mol": 33.5, "delta_g_kcal_per_mol": 31.0, "log10_k": -22.7}
{"reaction": "propargylbenzene (C#CCc1ccccc1) + CCCc1ccccc1 ⇌ C(#CCc1ccccc1)CCc1ccccc1 + methane (C)", "type": "reverse of the exchange of groups with methane", "reaction_enthalpy_kcal_per_mol": -7.1, "delta_g_kcal_per_mol": -4.3, "log10_k": 3.1}
{"reaction": "ClC(CC#CCc1ccccc1)c1ccccc1 + hydrogen chloride (Cl) ⇌ C(#CCc1ccccc1)CCc1ccccc1 + chlorine (ClCl)", "type": "reverse of the chlorination of a saturated carbon", "reaction_enthalpy_kcal_per_mol": 31.1, "delta_g_kcal_per_mol": 29.6, "log10_k": -21.7}
{"reaction": "CC#CCCc1ccccc1 + toluene (Cc1ccccc1) ⇌ C(#CCc1ccccc1)CCc1ccccc1 + methane (C)", "type": "reverse of the exchange of groups with methane", "reaction_enthalpy_kcal_per_mol": -1.6, "delta_g_kcal_per_mol": 2.6, "log10_k": -1.9}
{"reaction": "Clc1cnccc1C#CCC1CC1 + hydrogen chloride (Cl) ⇌ C(#Cc1ccncc1)CC1CC1 + chlorine (ClCl)", "type": "reverse of the chlorination of the aromatic ring", "reaction_enthalpy_kcal_per_mol": 28.4, "delta_g_kcal_per_mol": 27.6, "log10_k": -20.2}
{"reaction": "O=[N+]([O-])c1cnccc1C#CCC1CC1 + water (O) ⇌ C(#Cc1ccncc1)CC1CC1 + nitric acid (O[N+](=O)[O-])", "type": "reverse of the nitration of the aromatic ring with nitric acid", "reaction_enthalpy_kcal_per_mol": 25.2, "delta_g_kcal_per_mol": 23.3, "log10_k": -17.1}
{"reaction": "(4-pyridyl)acetylene (C#Cc1ccncc1) + ethylcyclopropane (CCC1CC1) ⇌ C(#Cc1ccncc1)CC1CC1 + methane (C)", "type": "reverse of the exchange of groups with methane", "reaction_enthalpy_kcal_per_mol": -7.4, "delta_g_kcal_per_mol": -5.9, "log10_k": 4.4}
{"reaction": "O=[N+]([O-])c1cc(C#CCC2CC2)ccn1 + water (O) ⇌ C(#Cc1ccncc1)CC1CC1 + nitric acid (O[N+](=O)[O-])", "type": "reverse of the nitration of the aromatic ring with nitric acid", "reaction_enthalpy_kcal_per_mol": 28.4, "delta_g_kcal_per_mol": 26.8, "log10_k": -19.6}